Calculated conformers (gas phase, atoms numbered as in the SMILES, hydrogens last, ±0.1 kcal/mol)

C=CC1C=CC=C1:

conformer	shape	relative energy (kcal/mol)
1	C1-C2-C3-C4 123°	0.00
2	C1-C2-C3-C4 3°	1.11

CC(=O)C1C=CC=C1:

conformer	shape	relative energy (kcal/mol)
1	C1-C2-C4-C5 73°	0.00
2	C1-C2-C4-C5 167°	1.63

CC(=O)CC1C=CC=C1:

conformer	shape	relative energy (kcal/mol)
1	C1-C2-C4-C5 169°; C2-C4-C5-C6 176°	0.00
2	C1-C2-C4-C5 87°; C2-C4-C5-C6 -177°	1.63
3	C1-C2-C4-C5 66°; C2-C4-C5-C6 -77°	1.78

CC(=O)NC1C=CC=C1:

conformer	shape	relative energy (kcal/mol)
1	C1-C2-N4-C5 175°; C2-N4-C5-C6 151°	0.00
2	C1-C2-N4-C5 16°; C2-N4-C5-C6 -156°	2.94
3	C1-C2-N4-C5 -176°; C2-N4-C5-C6 61°	3.24
4	C1-C2-N4-C5 -1°; C2-N4-C5-C6 63°	3.57

CCC1C=CC=C1:

conformer	shape	relative energy (kcal/mol)
1	C1-C2-C3-C4 66°	0.00
2	C1-C2-C3-C4 -59°	0.22

COC1C=CC=C1:

conformer	shape	relative energy (kcal/mol)
1	C1-O2-C3-C4 -61°	0.00
2	C1-O2-C3-C4 -172°	0.92